Bonds broken and formed (computed, gas phase, 298.15 K, bond dissociation enthalpies in kJ/mol, ±3 kJ/mol):

NCC(=O)C=CC(O)c1ccc(F)cc1 + N → NC=CC(=O)CN + OCc1ccc(F)cc1
Broken: C-C in NCC(=O)C=CC(O)c1ccc(F)cc1 358.8, N-H in N 448.6
Formed: C-N in NC=CC(=O)CN 466.2, C-H in OCc1ccc(F)cc1 346.3
ΔH = 807.4 - 812.5 = -5.1 kJ/mol

NCC(O)C=CC=O + Cl → NCC(Cl)C=CC=O + O
Broken: C-O in NCC(O)C=CC=O 344.0, Cl-H in Cl 431.1
Formed: C-Cl in NCC(Cl)C=CC=O 288.4, O-H in O 496.4
ΔH = 775.1 - 784.8 = -9.7 kJ/mol

Nc1ccc(C(O)C=CC(=O)CF)cc1 + [H][H] → Nc1ccc(CO)cc1 + C=CC(=O)CF
Broken: C-C in Nc1ccc(C(O)C=CC(=O)CF)cc1 369.3, H-H in [H][H] 435.4
Formed: C-H in Nc1ccc(CO)cc1 350.4, C-H in C=CC(=O)CF 467.7
ΔH = 804.7 - 818.1 = -13.4 kJ/mol